Enthalpies of isomers, computed (isolated molecules, 298.15 K)

C9H11N7 (±0.3 kcal/mol):

| isomer | enthalpy above the lowest of these (kcal/mol) |
| --- | --- |
| CCNc1ccn(/C=N/c2ccnnn2)n1 | 0.0 |
| CCNc1ccn(/C=N\c2ccnnn2)n1 | 4.5 |

C11H9N3O2 (±0.7 kcal/mol):

| isomer | enthalpy above the lowest of these (kcal/mol) |
| --- | --- |
| O=C(O)N(c1cccnc1)c1ccccn1 | 0.0 |
| O/N=C/c1ccc(Oc2cccnc2)nc1 | 59.7 |
| N#CC[C@H](C#N)Cc1ccc([N+](=O)[O-])cc1 | 82.7 |

C14H18O (±0.7 kcal/mol):

| isomer | enthalpy above the lowest of these (kcal/mol) |
| --- | --- |
| O=CC[C@H](CCc1ccccc1)C1CC1 | 0.0 |
| COC/C=C(\c1ccc(C)cc1)C1CC1 | 18.2 |

C12H16O2S (±0.2 kcal/mol):

| isomer | enthalpy above the lowest of these (kcal/mol) |
| --- | --- |
| Cc1ccc([C@H](CC=O)C[S@](C)=O)cc1 | 0.0 |
| Cc1ccc([C@H](CC=O)C[S@@](C)=O)cc1 | 0.0 |

C6H12N2 (±0.18 kcal/mol):

| isomer | enthalpy above the lowest of these (kcal/mol) |
| --- | --- |
| C1CC[C@H]2N[C@H]2NC1 | 0.0 |
| C1CC[C@H]2N[C@@H]2NC1 | 15.1 |

C6H5F3O4 (±0.6 kcal/mol):

| isomer | enthalpy above the lowest of these (kcal/mol) |
| --- | --- |
| O=C[C@H](/C=C/C(=O)O)OC(F)(F)F | 0.0 |
| CC(=O)OCC(=C=O)OC(F)(F)F | 15.1 |

C7H12OS (±0.4 kcal/mol):

| isomer | enthalpy above the lowest of these (kcal/mol) |
| --- | --- |
| O=C[C@@H]1CC[C@@H](S)CC1 | 0.0 |
| CS[C@H]1CC[C@@H](C=O)C1 | 5.9 |
| CS[C@H]1C[C@@H]1CC(C)=O | 20.7 |
| OCC[C@H]1C[C@@H]1/C=C\S | 36.3 |
| C/C=C/[C@H]1C[C@@H]1[S@](C)=O | 47.8 |
| C=CC[C@H]1C[C@@H]1[S@@](C)=O | 49.8 |

C17H25N5O2 (±1 kcal/mol):

| isomer | enthalpy above the lowest of these (kcal/mol) |
| --- | --- |
| NC(=O)[C@H]1CNCC[C@]1(N)C(=O)Nc1ccc2c(c1)CCCCN2 | 0.0 |
| NC[C@]12NCCC[C@@]1(NC(=O)Nc1ccnc3c1CCC3)CCO2 | 15.1 |
| CO[C@H]1CCc2c(c(CNC3CCCC3)nc3nn[nH]c23)[C@H]1CO | 65.2 |
| O=C(C/C=N/O)Nc1cncc(CN[C@]23CCC[C@@H]2CNCC3)c1 | 66.9 |
| O=C(Cc1cc[nH]c1/N=C/C1CCCC1)N1CNC[C@H](/C=N/O)C1 | 77.2 |
| c1ccc(CC[C@H](CCN2CCCNC2)OCc2nnon2)cc1 | 113.4 |